Reaction thermochemistry (computed, gas phase, 298.15 K, ±0.7 kcal/mol)

{"reaction": "CC(C)CC(C)C(N)=O + O = CC(C)CC(C)C(=O)O + N", "type": "hydrolysis of the C(=O)-N bond", "heat_of_reaction_kcal_per_mol": 0.9, "gibbs_energy_of_reaction_kcal_per_mol": 1.4}
{"reaction": "CC(C)CC(C)C(N)=O + C = CC(C)CC(C)C + NC=O", "type": "exchange of groups with methane", "heat_of_reaction_kcal_per_mol": 8.9, "gibbs_energy_of_reaction_kcal_per_mol": 7.5}
{"reaction": "CC(C)CC(C)C(N)=O + ClCl = CC(C)CC(C)(Cl)C(N)=O + Cl", "type": "chlorination of a saturated carbon", "heat_of_reaction_kcal_per_mol": -31.3, "gibbs_energy_of_reaction_kcal_per_mol": -29.5}
{"reaction": "CC(C)CC(C)C(N)=O + ClCl = CC(C)C(Cl)C(C)C(N)=O + Cl", "type": "chlorination of a saturated carbon", "heat_of_reaction_kcal_per_mol": -30.9, "gibbs_energy_of_reaction_kcal_per_mol": -29.8}
{"reaction": "C=CCC(=O)Nc1cccc(C#N)c1 + Cl = CC(Cl)CC(=O)Nc1cccc(C#N)c1", "type": "addition of hydrogen chloride to the C=C bond", "heat_of_reaction_kcal_per_mol": -17.0, "gibbs_energy_of_reaction_kcal_per_mol": -5.6}
{"reaction": "C=CCC(=O)Nc1cccc(C#N)c1 + ClCl = C=CCC(=O)Nc1cccc(C#N)c1Cl + Cl", "type": "chlorination of the aromatic ring", "heat_of_reaction_kcal_per_mol": -28.2, "gibbs_energy_of_reaction_kcal_per_mol": -27.3}
{"reaction": "C=CCC(=O)Nc1cccc(C#N)c1 + O[N+](=O)[O-] = C=CCC(=O)Nc1ccc([N+](=O)[O-])c(C#N)c1 + O", "type": "nitration of the aromatic ring with nitric acid", "heat_of_reaction_kcal_per_mol": -24.3, "gibbs_energy_of_reaction_kcal_per_mol": -22.6}
{"reaction": "C=CCC(=O)Nc1cccc(C#N)c1 + O[N+](=O)[O-] = C=CCC(=O)Nc1cc(C#N)ccc1[N+](=O)[O-] + O", "type": "nitration of the aromatic ring with nitric acid", "heat_of_reaction_kcal_per_mol": -27.5, "gibbs_energy_of_reaction_kcal_per_mol": -25.7}